Acidities, calculated (isolated molecules, 298.15 K, from a machine-learned potential, ±0.5 kcal/mol)

**O=[N+]([O-])c1ccc(O)nn1**

{"ion_formed": "O=[N+]([O-])c1ccc([O-])nn1", "atom": "O", "deprotonation_enthalpy_kcal_per_mol": 323.0}

**OCc1ccc(-c2ccccc2)nn1**

{"ion_formed": "[O-]Cc1ccc(-c2ccccc2)nn1", "atom": "O", "deprotonation_enthalpy_kcal_per_mol": 362.9}

**OCc1ccc(C(F)(F)F)nn1**

{"ion_formed": "[O-]Cc1ccc(C(F)(F)F)nn1", "atom": "O", "deprotonation_enthalpy_kcal_per_mol": 356.0}

**OCc1ccc(C2CC2)nn1**

{"ion_formed": "[O-]Cc1ccc(C2CC2)nn1", "atom": "O", "deprotonation_enthalpy_kcal_per_mol": 365.5}

**OCc1ccc(Cc2ccccc2)nn1**

{"ion_formed": "[O-]Cc1ccc(Cc2ccccc2)nn1", "atom": "O", "deprotonation_enthalpy_kcal_per_mol": 364.2}

**OCc1ccc(Cl)nn1**

{"ion_formed": "[O-]Cc1ccc(Cl)nn1", "atom": "O", "deprotonation_enthalpy_kcal_per_mol": 359.0}

**OCc1ccc(F)nn1**

{"ion_formed": "[O-]Cc1ccc(F)nn1", "atom": "O", "deprotonation_enthalpy_kcal_per_mol": 360.1}

**OCc1ccc(O)nn1**

{"ion_formed": "[O-]c1ccc(CO)nn1", "atom": "O", "deprotonation_enthalpy_kcal_per_mol": 337.6}
{"ion_formed": "[O-]Cc1ccc(O)nn1", "atom": "O", "deprotonation_enthalpy_kcal_per_mol": 364.2}

**Oc1ccc(C2CC2)nn1**

{"ion_formed": "[O-]c1ccc(C2CC2)nn1", "atom": "O", "deprotonation_enthalpy_kcal_per_mol": 343.8}

**Oc1ccc(Cl)nn1**

{"ion_formed": "[O-]c1ccc(Cl)nn1", "atom": "O", "deprotonation_enthalpy_kcal_per_mol": 335.6}

**Sc1ccc(Br)nn1**

{"ion_formed": "[S-]c1ccc(Br)nn1", "atom": "S", "deprotonation_enthalpy_kcal_per_mol": 327.9}

**Sc1ccc(C2CC2)nn1**

{"ion_formed": "[S-]c1ccc(C2CC2)nn1", "atom": "S", "deprotonation_enthalpy_kcal_per_mol": 335.7}